# Enthalpies of homolysis of NCc1ccc(F)o1, computed (isolated molecules, 298.15 K, machine-learned potential, ±1.9 kJ/mol)

bond	radicals formed	enthalpy of homolysis (kJ/mol)
C-F	NCc1cc[c]o1 + [F]	546.0
C-H	NCc1c[c]c(F)o1 + [H]	509.3
C-H	NCc1[c]cc(F)o1 + [H]	501.5
C-C	[CH2]N + Fc1cc[c]o1	443.4
N-H	[NH]Cc1ccc(F)o1 + [H]	424.3
C-H	N[CH]c1ccc(F)o1 + [H]	332.8
C-N	[NH2] + [CH2]c1ccc(F)o1	292.6